Computed conformers (isolated molecules, atoms numbered as in the SMILES, hydrogens last, ±0.1 kcal/mol)

**CO[C@@H]1CC[C@@H](OC(F)(F)F)C[C@@H]1S(=O)(=O)c1ccc(N)nc1**

| conformer | shape | energy above the lowest (kcal/mol) |
| --- | --- | --- |
| 1 | C1-O2-C3-C4 -134°; C5-C6-O7-C8 -135°; C6-O7-C8-F9 -177°; C12-C13-S14-O15 -45°; C13-S14-C17-C18 82°; O2 on C3 axial; O7 on C6 axial; S14 on C13 equatorial | 0.00 |
| 2 | C1-O2-C3-C4 -93°; C5-C6-O7-C8 -110°; C6-O7-C8-F9 178°; C12-C13-S14-O15 -167°; C13-S14-C17-C18 -97°; O2 on C3 axial; O7 on C6 axial; S14 on C13 equatorial | 0.33 |
| 3 | C1-O2-C3-C4 -135°; C5-C6-O7-C8 -67°; C6-O7-C8-F9 79°; C12-C13-S14-O15 -174°; C13-S14-C17-C18 -96°; O2 on C3 axial; O7 on C6 axial; S14 on C13 equatorial | 0.96 |
| 4 | C1-O2-C3-C4 -74°; C5-C6-O7-C8 -132°; C6-O7-C8-F9 63°; C12-C13-S14-O15 84°; C13-S14-C17-C18 -86°; O2 on C3 axial; O7 on C6 axial; S14 on C13 equatorial | 1.01 |
| 5 | C1-O2-C3-C4 -160°; C5-C6-O7-C8 -104°; C6-O7-C8-F9 58°; C12-C13-S14-O15 -78°; C13-S14-C17-C18 98°; O2 on C3 equatorial; O7 on C6 equatorial; S14 on C13 axial | 1.51 |

**CO[C@@H]1CC[C@H](OC(F)(F)F)C[C@H]1S(=O)(=O)c1ccc(N)nc1**

| conformer | shape | energy above the lowest (kcal/mol) |
| --- | --- | --- |
| 1 | C1-O2-C3-C4 -155°; C5-C6-O7-C8 135°; C6-O7-C8-F9 177°; C12-C13-S14-O15 -175°; C13-S14-C17-C18 95°; O2 on C3 axial; O7 on C6 equatorial; S14 on C13 axial | 0.00 |
| 2 | C1-O2-C3-C4 -76°; C5-C6-O7-C8 135°; C6-O7-C8-F9 -64°; C12-C13-S14-O15 -176°; C13-S14-C17-C18 94°; O2 on C3 axial; O7 on C6 equatorial; S14 on C13 axial | 0.14 |
| 3 | C1-O2-C3-C4 -70°; C5-C6-O7-C8 133°; C6-O7-C8-F9 56°; C12-C13-S14-O15 -179°; C13-S14-C17-C18 -83°; O2 on C3 axial; O7 on C6 equatorial; S14 on C13 axial | 0.55 |
| 4 | C1-O2-C3-C4 -84°; C5-C6-O7-C8 171°; C6-O7-C8-F9 78°; C12-C13-S14-O15 86°; C13-S14-C17-C18 81°; O2 on C3 equatorial; O7 on C6 axial; S14 on C13 equatorial | 0.81 |
| 5 | C1-O2-C3-C4 -73°; C5-C6-O7-C8 126°; C6-O7-C8-F9 179°; C12-C13-S14-O15 71°; C13-S14-C17-C18 -100°; O2 on C3 axial; O7 on C6 equatorial; S14 on C13 axial | 1.79 |

**CO[C@@H]1CC[C@@H](OCC(=O)O)N1**

| conformer | shape | energy above the lowest (kcal/mol) |
| --- | --- | --- |
| 1 | C1-O2-C3-C4 -82°; C5-C6-O7-C8 176°; C6-O7-C8-C9 -173°; O7-C8-C9-O10 -174°; C8-C9-O11-H24 -2°; hydrogen bond O11-H···O7 1.91 Å | 0.00 |
| 2 | C1-O2-C3-C4 178°; C5-C6-O7-C8 -140°; C6-O7-C8-C9 -76°; O7-C8-C9-O10 7°; C8-C9-O11-H24 -179°; hydrogen bond N12-H···O10 2.17 Å | 0.04 |
| 3 | C1-O2-C3-C4 -173°; C5-C6-O7-C8 45°; C6-O7-C8-C9 94°; O7-C8-C9-O10 149°; C8-C9-O11-H24 -5°; hydrogen bond O11-H···N12 1.77 Å | 1.01 |
| 4 | C1-O2-C3-C4 -179°; C5-C6-O7-C8 73°; C6-O7-C8-C9 87°; O7-C8-C9-O10 11°; C8-C9-O11-H24 -177° | 1.14 |
| 5 | C1-O2-C3-C4 -82°; C5-C6-O7-C8 73°; C6-O7-C8-C9 87°; O7-C8-C9-O10 14°; C8-C9-O11-H24 -177° | 1.54 |